## Reaction thermochemistry (calculated, gas phase, 298.15 K, ±3 kJ/mol)

reaction: reaction enthalpy (kJ/mol)
CC(F)CCC(N)=O + chlorine (ClCl) ⇌ CC(F)(Cl)CCC(N)=O + hydrogen chloride (Cl): -134
CC(F)CCC(N)=O + water (O) ⇌ CC(F)CCC(=O)O + ammonia (N): 4
CC(F)CCC(N)=O + chlorine (ClCl) ⇌ NC(=O)CCC(F)CCl + hydrogen chloride (Cl): -111
CC(F)CCC(N)=O + methane (C) ⇌ CC(C)F + CCC(N)=O: 16
CCC=NO + methane (C) ⇌ C=NO + propane (CCC): 29
CCC=NO + chlorine (ClCl) ⇌ ON=CCCCl + hydrogen chloride (Cl): -118
CCC=NO + chlorine (ClCl) ⇌ CC(Cl)C=NO + hydrogen chloride (Cl): -123
CCC=NO + methane (C) ⇌ ethane (CC) + CC=NO: 9
CCC=NO + hydrogen ([H][H]) ⇌ CCCNO: -57
CC(O)C(O)F ⇌ CC(O)C(=O)F + hydrogen ([H][H]): 49
CC(O)C(O)F ⇌ CC=C(O)F + water (O): 63
CC(O)C(O)F + chlorine (ClCl) ⇌ OC(F)C(O)CCl + hydrogen chloride (Cl): -110
CC(O)C(O)F ⇌ CC(=O)C(O)F + hydrogen ([H][H]): 78
CC(O)C(O)F ⇌ CC(O)=CF + water (O): 73
CC(O)C(O)F + chlorine (ClCl) ⇌ CC(O)C(O)(F)Cl + hydrogen chloride (Cl): -127
CC(O)C(O)F + methane (C) ⇌ CC(O)F + ethanol (CCO): 32
C=Cc1ccnc(O)n1 + bromine (BrBr) ⇌ Oc1nccc(C(Br)CBr)n1: -108
C=Cc1ccnc(O)n1 + 1,3-butadiene (C=CC=C) ⇌ Oc1nccc(C2CC=CCC2)n1: -160
C=Cc1ccnc(O)n1 + chlorine (ClCl) ⇌ C=Cc1cc(Cl)nc(O)n1 + hydrogen chloride (Cl): -128
C=Cc1ccnc(O)n1 + hydrogen chloride (Cl) ⇌ CC(Cl)c1ccnc(O)n1: -58
C=Cc1ccnc(O)n1 + water (O) ⇌ OCCc1ccnc(O)n1: -39
C=Cc1ccnc(O)n1 + hydrogen ([H][H]) ⇌ CCc1ccnc(O)n1: -120
C=Cc1ccnc(O)n1 + hydrogen chloride (Cl) ⇌ Oc1nccc(CCCl)n1: -55
C=Cc1ccnc(O)n1 + nitric acid (O[N+](=O)[O-]) ⇌ C=Cc1cc([N+](=O)[O-])nc(O)n1 + water (O): -111
Sc1ncon1 + nitric acid (O[N+](=O)[O-]) ⇌ O=[N+]([O-])c1nc(S)no1 + water (O): -61
Sc1ncon1 + chlorine (ClCl) ⇌ Sc1noc(Cl)n1 + hydrogen chloride (Cl): -105
CSc1ccc(F)cc1 + hydrogen peroxide (OO) ⇌ CS(=O)c1ccc(F)cc1 + water (O): -216
CSc1ccc(F)cc1 + chlorine (ClCl) ⇌ CSc1ccc(F)cc1Cl + hydrogen chloride (Cl): -118
CSc1ccc(F)cc1 + chlorine (ClCl) ⇌ CSc1ccc(F)c(Cl)c1 + hydrogen chloride (Cl): -111
CSc1ccc(F)cc1 + nitric acid (O[N+](=O)[O-]) ⇌ CSc1ccc(F)c([N+](=O)[O-])c1 + water (O): -101
CSc1ccc(F)cc1 + chlorine (ClCl) ⇌ Fc1ccc(SCCl)cc1 + hydrogen chloride (Cl): -115
CSc1ccc(F)cc1 + nitric acid (O[N+](=O)[O-]) ⇌ CSc1ccc(F)cc1[N+](=O)[O-] + water (O): -104
CCC=C(O)CS(C)=O + water (O) ⇌ CCCC(O)(O)CS(C)=O: -59
CCC=C(O)CS(C)=O + chlorine (ClCl) ⇌ CCC=C(O)CS(=O)CCl + hydrogen chloride (Cl): -105
CCC=C(O)CS(C)=O + hydrogen ([H][H]) ⇌ CCCC(O)CS(C)=O: -95
CCC=C(O)CS(C)=O + chlorine (ClCl) ⇌ CCC=C(O)C(Cl)S(C)=O + hydrogen chloride (Cl): -107
CCC=C(O)CS(C)=O + bromine (BrBr) ⇌ CCC(Br)C(O)(Br)CS(C)=O: -97
CCC=C(O)CS(C)=O + methane (C) ⇌ CCC=CO + CCS(C)=O: 49
CCC=C(O)CS(C)=O + water (O) ⇌ CCC(O)C(O)CS(C)=O: -23
CCC=C(O)CS(C)=O + hydrogen chloride (Cl) ⇌ CCCC(O)(Cl)CS(C)=O: -49
CCCOC(=N)CSC + chlorine (ClCl) ⇌ CCCOC(=N)C(Cl)SC + hydrogen chloride (Cl): -105
CCCOC(=N)CSC + chlorine (ClCl) ⇌ CSCC(=N)OCC(C)Cl + hydrogen chloride (Cl): -128
CCCOC(=N)CSC + methane (C) ⇌ CCCOC(C)=N + dimethyl sulfide (CSC): 14
CCCOC(=N)CSC + hydrogen peroxide (OO) ⇌ CCCOC(=N)CS(C)=O + water (O): -214
CCCOC(=N)CSC + methane (C) ⇌ ethane (CC) + CCOC(=N)CSC: 11
CCCOC(=N)CSC + hydrogen ([H][H]) ⇌ CCCOC(N)CSC: -56